Bond dissociation enthalpies of COC1(NC(C)=O)CC1, calculated (isolated molecules, 298.15 K, some bonds left out, machine-learned potential, ±0.5 kcal/mol):

bond	radicals formed	bond dissociation enthalpy (kcal/mol)
C-H	COC1(NC(C)=O)[CH]C1 + hydrogen atom ([H])	109.6
N-H	COC1([N]C(C)=O)CC1 + hydrogen atom ([H])	103.7
C-N	CO[C]1CC1 + CC([NH])=O	102.8
C-H	[CH2]C(=O)NC1(OC)CC1 + hydrogen atom ([H])	98.4
C-H	[CH2]OC1(NC(C)=O)CC1 + hydrogen atom ([H])	97.1
C-O	methoxy radical (C[O]) + CC(=O)N[C]1CC1	91.4
C-N	COC1([NH])CC1 + acetyl radical (C[C]=O)	90.6
C-C	COC1(N[C]=O)CC1 + methyl radical ([CH3])	87.6